**Conformers of CN(C)/C=C/[C@H](O)Br (calculated, isolated molecules, atoms numbered as in the SMILES, hydrogens last, from a machine-learned potential, ±0.004 eV)**

conformer	shape	ΔE (eV)
1	C1-N2-C4-C5 -9°; C4-C5-C6-O7 -137°; C5-C6-O7-H18 -174°	0.000
2	C1-N2-C4-C5 7°; C4-C5-C6-O7 -8°; C5-C6-O7-H18 -56°	0.020
3	C1-N2-C4-C5 -9°; C4-C5-C6-O7 -14°; C5-C6-O7-H18 -55°	0.031
4	C1-N2-C4-C5 150°; C4-C5-C6-O7 -117°; C5-C6-O7-H18 -47°	0.037
5	C1-N2-C4-C5 151°; C4-C5-C6-O7 23°; C5-C6-O7-H18 54°	0.190